## Calculated bonds broken and formed (gas phase, 298.15 K, bond dissociation enthalpies in kJ/mol, machine-learned potential, ±3 kJ/mol)

O=CCCc1cccc(-c2ccccc2)c1 + bromine, BrBr -> hydrogen bromide, Br + O=CCC(Br)c1cccc(-c2ccccc2)c1
Broken: H-C in O=CCCc1cccc(-c2ccccc2)c1 370, Br-Br in bromine, BrBr 192
Formed: H-Br in hydrogen bromide, Br 365, C-Br in O=CCC(Br)c1cccc(-c2ccccc2)c1 245
ΔH = 562 - 610 = -48 kJ/mol